Computed isomers (isolated molecules, 298.15 K, from a machine-learned potential, ±0.2 kcal/mol)

C9H17NO3Si:

| isomer | ΔH relative to the lowest isomer listed (kcal/mol) |
| --- | --- |
| CC(=O)N/C=C/C(=O)OC[Si](C)(C)C | 5.6 |
| CC(=O)N/C=C\C(=O)OC[Si](C)(C)C | 0.0 |

C2H2BrNO2:

| isomer | ΔH relative to the lowest isomer listed (kcal/mol) |
| --- | --- |
| O=[N+]([O-])/C=C\Br | 3.6 |
| O=[N+]([O-])/C=C/Br | 0.0 |